Computed positions (Å), relaxed molecules. Atoms in the order of the SMILES, hydrogens last

Positions:
C1 3.217 -3.242 0.490
C2 1.852 -2.608 0.574
O3 0.839 -3.273 0.590
C4 1.824 -1.096 0.656
C5 0.445 -0.475 0.503
C6 -0.086 -0.634 -0.920
C7 -1.459 0.010 -1.077
C8 -1.434 1.484 -0.688
C9 -2.833 2.087 -0.837
C10 -2.853 3.523 -0.560
N11 -2.840 4.657 -0.337
C12 -0.900 1.650 0.731
C13 0.470 1.001 0.889
H14 3.699 -2.946 -0.442
H15 3.129 -4.323 0.530
H16 3.848 -2.887 1.305
H17 2.257 -0.831 1.627
H18 2.516 -0.692 -0.091
H19 -0.237 -1.001 1.177
H20 -0.137 -1.690 -1.182
H21 0.617 -0.156 -1.613
H22 -2.177 -0.514 -0.437
H23 -1.812 -0.101 -2.105
H24 -0.763 2.011 -1.373
H25 -3.524 1.595 -0.150
H26 -3.211 1.929 -1.847
H27 -0.852 2.708 0.993
H28 -1.604 1.179 1.426
H29 1.193 1.525 0.254
H30 0.818 1.113 1.918

Bonds of each atom but hydrogen, with their lengths:
C1: C2 1.507, H14 1.090, H15 1.085, H16 1.090
C2: C1 1.507, O3 1.212, C4 1.514
O3: C2 1.212
C4: C2 1.514, C5 1.520, H17 1.096, H18 1.095
C5: C4 1.520, C6 1.527, C13 1.526, H19 1.094
C6: C5 1.527, C7 1.525, H20 1.089, H21 1.097
C7: C6 1.525, C8 1.525, H22 1.095, H23 1.093
C8: C7 1.525, C9 1.531, C12 1.525, H24 1.094
C9: C8 1.531, C10 1.463, H25 1.092, H26 1.090
C10: C9 1.463, N11 1.156
N11: C10 1.156
C12: C8 1.525, C13 1.524, H27 1.091, H28 1.096
C13: C5 1.526, C12 1.524, H29 1.096, H30 1.092

Double bond: C2=O3
Triple bond: C10#N11

SMILES: CC(=O)C[C@@H]1CC[C@@H](CC#N)CC1


Positions:
C1 -0.958 -2.981 2.428
C2 -1.187 -1.858 2.059
C3 -1.454 -0.494 1.587
N4 -0.247 0.203 1.193
C5 0.237 1.236 1.927
O6 1.242 1.866 1.665
C7 0.470 -0.272 0.026
P8 -0.347 0.273 -1.550
C9 0.802 -0.560 -2.712
C10 0.308 1.983 -1.629
H11 -0.758 -3.968 2.765
H12 -2.139 -0.534 0.738
H13 -1.939 0.079 2.376
H14 -0.392 1.457 2.803
H15 1.489 0.112 0.084
H16 0.499 -1.364 0.052
H17 0.614 -0.201 -3.722
H18 1.846 -0.365 -2.459
H19 0.627 -1.635 -2.700
H20 -0.119 2.574 -0.819
H21 0.011 2.438 -2.575
H22 1.393 2.007 -1.538

Bonds of each atom but hydrogen, with their lengths:
C1: C2 1.204, H11 1.062
C2: C1 1.204, C3 1.468
C3: C2 1.468, N4 1.448, H12 1.092, H13 1.089
N4: C3 1.448, C5 1.357, C7 1.450
C5: N4 1.357, O6 1.215, H14 1.101
O6: C5 1.215
C7: N4 1.450, P8 1.857, H15 1.090, H16 1.093
P8: C7 1.857, C9 1.834, C10 1.833
C9: P8 1.834, H17 1.088, H18 1.092, H19 1.089
C10: P8 1.833, H20 1.090, H21 1.091, H22 1.089

Double bond: C5=O6
Triple bond: C1#C2

SMILES: C#CCN(C=O)CP(C)C


Positions:
C1 2.275 -5.334 1.085
O2 2.741 -4.378 0.154
C3 2.045 -3.214 0.069
C4 0.914 -2.914 0.821
C5 0.283 -1.683 0.653
C6 0.752 -0.742 -0.260
C7 0.098 0.556 -0.434
C8 0.657 1.745 -0.821
C9 -0.282 2.809 -0.891
C10 -1.553 2.431 -0.556
C11 -2.785 3.244 -0.521
C12 -2.696 4.702 -0.172
C13 -3.318 3.741 0.799
S14 -1.596 0.754 -0.155
C15 1.887 -1.070 -1.016
C16 2.528 -2.282 -0.852
H17 2.956 -6.176 1.014
H18 1.263 -5.662 0.842
H19 2.293 -4.936 2.102
H20 0.521 -3.613 1.543
H21 -0.582 -1.452 1.261
H22 1.712 1.857 -1.025
H23 -0.032 3.819 -1.179
H24 -3.536 2.979 -1.255
H25 -1.720 5.093 0.075
H26 -3.343 5.384 -0.701
H27 -2.749 3.485 1.680
H28 -4.389 3.769 0.931
H29 2.256 -0.369 -1.752
H30 3.400 -2.538 -1.438

Bonds of each atom but hydrogen, with their lengths:
C1: O2 1.413, H17 1.085, H18 1.091, H19 1.092
O2: C1 1.413, C3 1.359
C3: O2 1.359, C4 1.391, C16 1.396
C4: C3 1.391, C5 1.393, H20 1.079
C5: C4 1.393, C6 1.392, H21 1.082
C6: C5 1.392, C7 1.464, C15 1.403
C7: C6 1.464, C8 1.370, S14 1.728
C8: C7 1.370, C9 1.421, H22 1.080
C9: C8 1.421, C10 1.368, H23 1.080
C10: C9 1.368, C11 1.476, S14 1.725
C11: C10 1.476, C12 1.502, C13 1.508, H24 1.083
C12: C11 1.502, C13 1.501, H25 1.080, H26 1.079
C13: C11 1.508, C12 1.501, H27 1.080, H28 1.079
S14: C7 1.728, C10 1.725
C15: C6 1.403, C16 1.381, H29 1.081
C16: C3 1.396, C15 1.381, H30 1.081

Aromatic bonds: C3:C4, C3:C16, C4:C5, C5:C6, C6:C15, C7:C8, C7:S14, C8:C9, C9:C10, C10:S14, C15:C16

SMILES: COc1ccc(-c2ccc(C3CC3)s2)cc1


Positions:
C1 -0.474 -1.279 -2.747
C2 0.059 -0.309 -2.000
C3 1.526 -0.006 -1.950
C4 -0.857 0.595 -1.257
O5 -1.662 1.356 -2.037
C6 -0.959 0.747 0.078
C7 -0.226 -0.060 1.047
O8 0.533 -0.969 0.756
C9 -0.502 0.266 2.506
C10 0.612 -0.196 3.403
F11 0.236 -0.062 4.705
F12 1.701 0.599 3.224
H13 0.155 -1.932 -3.336
H14 -1.539 -1.465 -2.755
H15 2.075 -0.699 -2.584
H16 1.896 -0.091 -0.931
H17 1.717 1.011 -2.296
H18 -1.474 1.140 -2.955
H19 -1.655 1.488 0.446
H20 -0.654 1.335 2.653
H21 -1.421 -0.244 2.799
H22 0.915 -1.224 3.231

Bonds of each atom but hydrogen, with their lengths:
C1: C2 1.335, H13 1.081, H14 1.081
C2: C1 1.335, C3 1.499, C4 1.486
C3: C2 1.499, H15 1.088, H16 1.087, H17 1.091
C4: C2 1.486, O5 1.355, C6 1.347
O5: C4 1.355, H18 0.962
C6: C4 1.347, C7 1.459, H19 1.081
C7: C6 1.459, O8 1.219, C9 1.520
O8: C7 1.219
C9: C7 1.520, C10 1.503, H20 1.090, H21 1.091
C10: C9 1.503, F11 1.362, F12 1.360, H22 1.085
F11: C10 1.362
F12: C10 1.360

Double bonds: C1=C2, C4=C6, C7=O8

SMILES: C=C(C)/C(O)=C\C(=O)CC(F)F


Positions:
C1 0.835 -1.416 -2.117
C2 0.881 -1.266 -0.923
C3 0.932 -1.059 0.525
C4 0.942 0.405 0.895
C5 1.935 0.896 1.652
C6 -0.065 1.350 0.407
C7 -1.267 1.166 -0.165
C8 -2.001 -0.100 -0.353
O9 -1.985 -1.065 0.371
O10 -2.794 -0.033 -1.442
H11 0.795 -1.551 -3.170
H12 1.837 -1.521 0.921
H13 0.073 -1.554 0.975
H14 2.719 0.258 2.033
H15 1.973 1.946 1.912
H16 0.244 2.385 0.497
H17 -1.792 2.036 -0.533
H18 -3.261 -0.877 -1.483

Bonds of each atom but hydrogen, with their lengths:
C1: C2 1.204, H11 1.062
C2: C1 1.204, C3 1.464
C3: C2 1.464, C4 1.510, H12 1.091, H13 1.089
C4: C3 1.510, C5 1.342, C6 1.465
C5: C4 1.342, H14 1.080, H15 1.082
C6: C4 1.465, C7 1.344, H16 1.084
C7: C6 1.344, C8 1.475, H17 1.081
C8: C7 1.475, O9 1.207, O10 1.349
O9: C8 1.207
O10: C8 1.349, H18 0.965

Double bonds: C4=C5, C6=C7, C8=O9
Triple bond: C1#C2

SMILES: C#CCC(=C)/C=C\C(=O)O


Positions:
F1 -0.826 -1.770 -1.291
C2 -0.543 -1.102 -0.167
F3 0.105 -1.941 0.645
F4 -1.686 -0.760 0.400
C5 0.342 0.076 -0.498
O6 -0.308 1.325 -0.725
C7 0.542 1.218 0.385
Br8 -0.207 1.357 2.129
H9 1.120 -0.185 -1.206
H10 1.461 1.782 0.328

Bonds of each atom but hydrogen, with their lengths:
F1: C2 1.338
C2: F1 1.338, F3 1.335, F4 1.321, C5 1.510
F3: C2 1.335
F4: C2 1.321
C5: C2 1.510, O6 1.426, C7 1.457, H9 1.084
O6: C5 1.426, C7 1.402
C7: C5 1.457, O6 1.402, Br8 1.903, H10 1.080
Br8: C7 1.903

SMILES: FC(F)(F)[C@H]1O[C@H]1Br


Positions:
C1 -0.828 -3.506 1.063
C2 -0.486 -2.811 0.142
C3 -0.087 -1.927 -0.952
C4 -0.197 -0.457 -0.569
C5 0.160 0.463 -1.720
C6 0.051 1.951 -1.380
N7 -1.269 2.437 -1.013
O8 0.735 -0.250 0.511
C9 0.295 0.423 1.591
C10 1.363 0.488 2.639
O11 -0.804 0.910 1.685
H12 -1.132 -4.125 1.870
H13 -0.720 -2.111 -1.821
H14 0.942 -2.143 -1.245
H15 -1.198 -0.245 -0.198
H16 1.179 0.236 -2.046
H17 -0.509 0.236 -2.554
H18 0.401 2.522 -2.241
H19 0.732 2.186 -0.562
H20 -1.953 2.195 -1.717
H21 -1.565 2.029 -0.135
H22 1.688 -0.518 2.892
H23 0.977 0.995 3.516
H24 2.222 1.025 2.246

Bonds of each atom but hydrogen, with their lengths:
C1: C2 1.203, H12 1.062
C2: C1 1.203, C3 1.462
C3: C2 1.462, C4 1.523, H13 1.091, H14 1.091
C4: C3 1.523, C5 1.516, O8 1.441, H15 1.088
C5: C4 1.516, C6 1.530, H16 1.094, H17 1.093
C6: C5 1.530, N7 1.454, H18 1.091, H19 1.090
N7: C6 1.454, H20 1.011, H21 1.012
O8: C4 1.441, C9 1.346
C9: O8 1.346, C10 1.498, O11 1.206
C10: C9 1.498, H22 1.087, H23 1.084, H24 1.087
O11: C9 1.206

Double bond: C9=O11
Triple bond: C1#C2

SMILES: C#CC[C@H](CCN)OC(C)=O


Positions:
O1 -2.496 -1.479 1.575
N2 -1.778 -0.321 1.940
C3 -0.523 -0.451 1.727
C4 0.132 -1.706 1.202
O5 1.169 -1.401 0.286
C6 0.791 -0.878 -0.918
C7 -0.530 -0.764 -1.344
C8 -0.792 -0.217 -2.600
C9 0.239 0.214 -3.423
C10 1.557 0.094 -2.982
C11 1.834 -0.446 -1.738
C12 0.359 0.704 1.996
C13 0.295 1.896 1.065
C14 -0.207 2.009 2.472
H15 -3.397 -1.221 1.773
H16 0.624 -2.219 2.026
H17 -0.599 -2.380 0.763
H18 -1.352 -1.085 -0.723
H19 -1.818 -0.131 -2.928
H20 0.023 0.637 -4.392
H21 2.371 0.425 -3.611
H22 2.848 -0.545 -1.379
H23 1.348 0.431 2.338
H24 -0.437 1.844 0.273
H25 1.227 2.374 0.805
H26 -1.274 2.046 2.621
H27 0.386 2.568 3.178

Bonds of each atom but hydrogen, with their lengths:
O1: N2 1.411, H15 0.958
N2: O1 1.411, C3 1.280
C3: N2 1.280, C4 1.510, C12 1.478
C4: C3 1.510, O5 1.417, H16 1.088, H17 1.087
O5: C4 1.417, C6 1.366
C6: O5 1.366, C7 1.393, C11 1.395
C7: C6 1.393, C8 1.395, H18 1.079
C8: C7 1.395, C9 1.388, H19 1.081
C9: C8 1.388, C10 1.395, H20 1.079
C10: C9 1.395, C11 1.384, H21 1.081
C11: C6 1.395, C10 1.384, H22 1.080
C12: C3 1.478, C13 1.514, C14 1.500, H23 1.081
C13: C12 1.514, C14 1.498, H24 1.080, H25 1.079
C14: C12 1.500, C13 1.498, H26 1.078, H27 1.078

Double bond: N2=C3
Aromatic bonds: C6:C7, C6:C11, C7:C8, C8:C9, C9:C10, C10:C11

SMILES: O/N=C(\COc1ccccc1)C1CC1